**Conformers, calculated (isolated molecules, atoms numbered as in the SMILES, hydrogens last, machine-learned potential, ±0.4 kJ/mol)**

**CN(C)c1cccc(/N=N/c2ccc([C@H](O)C3(C)CC3)cn2)c1**

{"conformer": "1", "shape": "C1-N2-C4-C5 -20°; C7-C8-N9-N10 176°; N9-N10-C11-C12 -20°; C13-C14-C15-O16 49°; C14-C15-O16-H36 54°", "delta_e_kj_per_mol": 0.00}
{"conformer": "2", "shape": "C1-N2-C4-C5 19°; C7-C8-N9-N10 179°; N9-N10-C11-C12 -14°; C13-C14-C15-O16 33°; C14-C15-O16-H36 56°", "delta_e_kj_per_mol": 0.41}
{"conformer": "3", "shape": "C1-N2-C4-C5 17°; C7-C8-N9-N10 1°; N9-N10-C11-C12 -17°; C13-C14-C15-O16 -164°; C14-C15-O16-H36 -170°", "delta_e_kj_per_mol": 1.72}
{"conformer": "4", "shape": "C1-N2-C4-C5 18°; C7-C8-N9-N10 0°; N9-N10-C11-C12 -17°; C13-C14-C15-O16 -134°; C14-C15-O16-H36 52°", "delta_e_kj_per_mol": 4.38}
{"conformer": "5", "shape": "C1-N2-C4-C5 -161°; C7-C8-N9-N10 -9°; N9-N10-C11-C12 153°; C13-C14-C15-O16 -159°; C14-C15-O16-H36 -170°", "delta_e_kj_per_mol": 7.72}

**CN(C)c1cccc(/N=N\c2ccc([C@H](O)C3(C)CC3)cn2)c1**

{"conformer": "1", "shape": "C1-N2-C4-C5 166°; C7-C8-N9-N10 -128°; N9-N10-C11-C12 69°; C13-C14-C15-O16 27°; C14-C15-O16-H36 -170°", "delta_e_kj_per_mol": 0.00}
{"conformer": "2", "shape": "C1-N2-C4-C5 164°; C7-C8-N9-N10 -57°; N9-N10-C11-C12 130°; C13-C14-C15-O16 24°; C14-C15-O16-H36 -171°", "delta_e_kj_per_mol": 6.87}
{"conformer": "3", "shape": "C1-N2-C4-C5 -21°; C7-C8-N9-N10 57°; N9-N10-C11-C12 68°; C13-C14-C15-O16 54°; C14-C15-O16-H36 55°", "delta_e_kj_per_mol": 9.55}
{"conformer": "4", "shape": "C1-N2-C4-C5 17°; C7-C8-N9-N10 -132°; N9-N10-C11-C12 -129°; C13-C14-C15-O16 56°; C14-C15-O16-H36 56°", "delta_e_kj_per_mol": 9.95}